**Conformers of NCC/C(=N\O)c1ccc(Cl)cc1 (computed, gas phase, atoms numbered as in the SMILES, hydrogens last, from a machine-learned potential, ±0.4 kJ/mol)**

| conformer | shape | energy above the lowest (kJ/mol) |
| --- | --- | --- |
| 1 | H14-N1-C2-C3 73°; N1-C2-C3-C4 -63°; C2-C3-C4-N5 -75°; C4-N5-O6-H20 -178°; C3-C4-C7-C8 154° | 0.0 |
| 2 | H14-N1-C2-C3 -176°; N1-C2-C3-C4 178°; C2-C3-C4-N5 85°; C4-N5-O6-H20 179°; C3-C4-C7-C8 -165° | 1.9 |
| 3 | H14-N1-C2-C3 63°; N1-C2-C3-C4 -59°; C2-C3-C4-N5 102°; C4-N5-O6-H20 177°; C3-C4-C7-C8 166° | 2.2 |
| 4 | H14-N1-C2-C3 173°; N1-C2-C3-C4 179°; C2-C3-C4-N5 83°; C4-N5-O6-H20 179°; C3-C4-C7-C8 18° | 4.5 |